Calculated deprotonation enthalpies (isolated molecules, 298.15 K, machine-learned potential, ±0.5 kcal/mol)

ON=Cc1nnn[nH]1

| ion formed | atom | deprotonation enthalpy (kcal/mol) |
| --- | --- | --- |
| ON=Cc1nnn[n-]1 | N | 317.6 |
| [O-]N=Cc1nnn[nH]1 | O | 329.6 |

ON=Cc1nnoc1C(F)F

| ion formed | atom | deprotonation enthalpy (kcal/mol) |
| --- | --- | --- |
| [O-]N=Cc1nnoc1C(F)F | O | 335.0 |

ON=Cc1nnon1

| ion formed | atom | deprotonation enthalpy (kcal/mol) |
| --- | --- | --- |
| [O-]N=Cc1nnon1 | O | 338.8 |

ON=Cc1nnsc1O

| ion formed | atom | deprotonation enthalpy (kcal/mol) |
| --- | --- | --- |
| [O-]c1snnc1C=NO | O | 322.8 |

ON=Cc1nnsn1

| ion formed | atom | deprotonation enthalpy (kcal/mol) |
| --- | --- | --- |
| [O-]N=Cc1nnsn1 | O | 341.4 |

ON=Cc1nsnc1C(CB(O)O)c1nnns1

| ion formed | atom | deprotonation enthalpy (kcal/mol) |
| --- | --- | --- |
| [O-]N=Cc1nsnc1C(CB(O)O)c1nnns1 | O | 333.4 |
| [O-]B(O)CC(c1nnns1)c1nsnc1C=NO | O | 343.1 |

ON=Cc1nsnc1O

| ion formed | atom | deprotonation enthalpy (kcal/mol) |
| --- | --- | --- |
| [O-]c1nsnc1C=NO | O | 327.5 |
| [O-]N=Cc1nsnc1O | O | 332.0 |